**Calculated tautomers (isolated molecules, 298.15 K, ±0.3 to 0.9 kcal/mol)**

tautomer A	tautomer B	ΔH (A to B) (kcal/mol)	ΔG (A to B) (kcal/mol)	B at equilibrium (%)
NC(=C(O)OCF)c1ccccc1	NC(C(=O)OCF)c1ccccc1	-19.8	-19.8	>99
N=C(c1ccccc1)C(O)OCF	NC(C(=O)OCF)c1ccccc1	-12.7	-13.3	>99
CC1=CC=CNC1=CC(=O)O	Cc1cccnc1CC(=O)O	-3.8	-4.4	>99
Cc1cccnc1C=C(O)O	Cc1cccnc1CC(=O)O	-9.2	-9.8	>99
CC(C)(C)c1cc(=NS(=O)(=O)c2cccnn2)cc[nH]1	CC(C)(C)c1cc(NS(=O)(=O)c2cccnn2)ccn1	-8.0	-7.8	>99
C#CC1CC1CC=O	C#CC1CC1C=CO	7.0	7.2	<1
O=C1C=CCC([NH+]([O-])O)=C1	O=C1C=CCC([N+](=O)[O-])C1	-27.5	-27.1	>99
O=[N+]([O-])C1C=CC=C(O)C1	O=C1C=CCC([N+](=O)[O-])C1	-9.8	-9.8	>99
O=C1C=CCC(=[N+]([O-])O)C1	O=C1C=CCC([N+](=O)[O-])C1	-10.6	-10.1	>99
O=C1C=C([NH+]([O-])O)C=CC1	O=C1C=CCC([N+](=O)[O-])C1	-30.1	-29.3	>99
C#Cc1cc(N(NC(=N)O)C(F)F)nnc1C(N)=O	C#Cc1cc(N(NC(N)=O)C(F)F)nnc1C(N)=O	-15.4	-15.5	>99
C#Cc1cc(N(NC(N)=O)C(F)F)nnc1C(=N)O	C#Cc1cc(N(NC(N)=O)C(F)F)nnc1C(N)=O	-15.2	-15.1	>99
C#Cc1cc(N(N=C(N)O)C(F)F)nnc1C(N)=O	C#Cc1cc(N(NC(N)=O)C(F)F)nnc1C(N)=O	-13.8	-14.1	>99
C#Cc1cc(N(NC(=N)O)C(F)F)nnc1C(=N)O	C#Cc1cc(N(NC(N)=O)C(F)F)nnc1C(N)=O	-30.1	-30.5	>99
O=S(=O)(CCO)NC=CO	O=CCNS(=O)(=O)CCO	-5.2	-5.3	>99
C=C(O)OOC(=O)CF	CC(=O)OOC(=O)CF	-23.3	-24.3	>99
CC(=O)OOC(O)=CF	CC(=O)OOC(=O)CF	-20.0	-20.3	>99
N=C(O)C1CC(C2CC2)CO1	NC(=O)C1CC(C2CC2)CO1	-12.5	-12.8	>99
NC(O)=C1CC(C2CC2)CO1	NC(=O)C1CC(C2CC2)CO1	-25.4	-25.3	>99
CCCC(=CO)CCCl	CCCC(C=O)CCCl	-7.5	-7.6	>99
CC(=CO)C[SiH3]	CC(C=O)C[SiH3]	-6.0	-6.2	>99